## Calculated conformers of CO[C@H](C[C@H]1N[C@]1(C)C(F)F)c1nnc[nH]1 (isolated molecules, atoms numbered as in the SMILES, hydrogens last, machine-learned potential, ±0.4 kJ/mol)

conformer	shape	relative energy (kJ/mol)
1	C1-O2-C3-C4 -163°; O2-C3-C4-C5 -55°; C3-C4-C5-N6 -165°; N6-C7-C9-F10 94°; O2-C3-C12-N13 -149°	0.00
2	C1-O2-C3-C4 -68°; O2-C3-C4-C5 -51°; C3-C4-C5-N6 -164°; N6-C7-C9-F10 -34°; O2-C3-C12-N13 -163°	3.77
3	C1-O2-C3-C4 -163°; O2-C3-C4-C5 -177°; C3-C4-C5-N6 97°; N6-C7-C9-F10 80°; O2-C3-C12-N13 -79°; hydrogen bond N16-H···N6 2.12 Å	4.60
4	C1-O2-C3-C4 -74°; O2-C3-C4-C5 -64°; C3-C4-C5-N6 176°; N6-C7-C9-F10 -39°; O2-C3-C12-N13 171°	6.03
5	C1-O2-C3-C4 -161°; O2-C3-C4-C5 67°; C3-C4-C5-N6 -162°; N6-C7-C9-F10 -35°; O2-C3-C12-N13 -148°	10.25